# Proton affinities of C=CCOCC=C[SiH3], calculated (gas phase, 298.15 K, ±1.9 kJ/mol)

ion formed           atom  proton affinity (kJ/mol)
C=CC[OH+]CC=C[SiH3]  O     830